Vibrations of CC(=O)O[C@@H](CCO)S(C)(=O)=O, C6H12O5S (computed, gas phase, harmonic)

Vibrational wavenumbers, cm⁻¹: 39, 60, 64, 92, 101, 154, 177, 201, 217, 241, 267, 294, 326, 354, 424, 452, 459, 530, 546, 591, 612, 644, 691, 791, 887, 904, 927, 977, 985, 1016, 1054, 1069, 1088, 1104, 1129, 1162, 1218, 1243, 1265, 1321, 1342, 1358, 1365, 1388, 1410, 1417, 1449, 1460, 1474, 1480, 1487, 1488, 1509, 1830, 3030, 3045, 3059, 3066, 3075, 3101, 3106, 3145, 3167, 3176, 3185, 3754
Zero-point energy: 503 kJ/mol
Entropy at 298.15 K (vibrations below 60 cm^-1 counted as 60): 486.7 J/(mol K)
Rotational constants (GHz): 1.273, 0.604, 0.500